**Computed isomers (isolated molecules, 298.15 K)**

C6H8BrF3O (±0.5 kcal/mol)

isomer: enthalpy above the lowest of these (kcal/mol)
O=CC[C@@H](Br)CCC(F)(F)F: 4.4
FC(F)(F)[C@@H]1CCC[C@@H](Br)O1: 3.7
FC(F)(F)OC1(Br)CCCC1: 3.7
CC(=O)C[C@@H](Br)CC(F)(F)F: 0.0

C8H13NO2 (±0.2 kcal/mol)

CC(=O)N[C@@H]1CC[C@H]1C(C)=O: 0.3
CC(=O)N[C@@H]1CC[C@@H]1C(C)=O: 0.0

C6H6N4O3S (±0.2 kcal/mol)

C=COC(=O)O/N=C(/C)c1nnsn1: 1.6
C=COC(=O)O/N=C(\C)c1nnsn1: 0.0

C14H19F3N4O (±0.3 kcal/mol)

C[C@@H]1CCC[C@@H](NC(=O)c2cnccn2)[C@H](C(F)(F)F)NC1: 1.5
C[C@@H]1CCC[C@H](NC(=O)c2cnccn2)[C@@H](C(F)(F)F)NC1: 1.5
C[C@@H]1CCC[C@@H](NC(=O)c2cnccn2)[C@@H](C(F)(F)F)NC1: 0.5
C[C@@H]1CCC[C@H](NC(=O)c2cnccn2)[C@H](C(F)(F)F)NC1: 0.0

C7H10OS (±0.4 kcal/mol)

C#CC[C@@H]1C[C@H]1[S@@](C)=O: 48.1
CC#CC(=S)CCOC: 34.5
C=CCS/C=C\[C@@H]1CO1: 31.4
C#CCCC(=S)CCO: 28.0
C#CCSC(=O)CCC: 10.6
C=CCS/C=C/C(C)=O: 0.0

C15H12ClN (±0.7 kcal/mol)

Clc1ccc([C@@H]2[C@H]3[C@H](c4ccncc4)[C@@H]23)cc1: 21.3
Nc1ccc([C@@H]2C=C2c2ccc(Cl)cc2)cc1: 15.3
Clc1ccc(C2=C[C@@H](c3ccncc3)C2)cc1: 0.0